# Conformers (computed, isolated molecules, atoms numbered as in the SMILES, hydrogens last, machine-learned potential, ±0.1 kcal/mol)

## CO[C@H]1CC[C@@](N)(Br)C[C@H](CF)C1

conformer,shape,energy above the lowest (kcal/mol)
1,C1-O2-C3-C4 163°; C5-C6-N7-H22 -180°; C9-C10-C11-F12 180°,0.00
2,C1-O2-C3-C4 64°; C5-C6-N7-H22 57°; C9-C10-C11-F12 57°,1.35
3,C1-O2-C3-C4 79°; C5-C6-N7-H22 55°; C9-C10-C11-F12 53°,2.34
4,C1-O2-C3-C4 -73°; C5-C6-N7-H22 57°; C9-C10-C11-F12 59°,3.27
5,C1-O2-C3-C4 -58°; C5-C6-N7-H22 52°; C9-C10-C11-F12 180°,3.95

## CO[C@H]1CC[C@@](N)(Br)C[C@@H](CF)C1

conformer,shape,energy above the lowest (kcal/mol)
1,C1-O2-C3-C4 80°; C5-C6-N7-H22 52°; C9-C10-C11-F12 -60°,0.00
2,C1-O2-C3-C4 67°; C5-C6-N7-H22 52°; C9-C10-C11-F12 65°,1.87
3,C1-O2-C3-C4 160°; C5-C6-N7-H22 55°; C9-C10-C11-F12 -170°,3.24
4,C1-O2-C3-C4 156°; C5-C6-N7-H22 61°; C9-C10-C11-F12 -55°,3.37
5,C1-O2-C3-C4 67°; C5-C6-N7-H22 59°; C9-C10-C11-F12 -167°,4.73

## CO[C@H]1CC[C@H](/N=C\[C@@H]2C[C@H](C(=O)O)C[C@H](N)N2)C[C@H]1O

conformer,shape,energy above the lowest (kcal/mol)
1,C1-O2-C3-C4 78°; C5-C6-N7-C8 158°; N7-C8-C9-C10 -114°; C10-C11-C12-O13 -113°; C11-C12-O14-H36 -179°; O2 on C3 axial; N7 on C6 axial; O21 on C20 equatorial; C8 on C9 equatorial; C12 on C11 equatorial; N17 on C16 equatorial; hydrogen bond O21-H···O2 2.21 Å,0.00
2,C1-O2-C3-C4 78°; C5-C6-N7-C8 142°; N7-C8-C9-C10 -87°; C10-C11-C12-O13 -107°; C11-C12-O14-H36 -178°; O2 on C3 axial; N7 on C6 axial; O21 on C20 equatorial; C8 on C9 equatorial; C12 on C11 equatorial; N17 on C16 equatorial; hydrogen bond O21-H···O2 2.22 Å,1.10
3,C1-O2-C3-C4 162°; C5-C6-N7-C8 137°; N7-C8-C9-C10 -90°; C10-C11-C12-O13 -13°; C11-C12-O14-H36 178°; hydrogen bond O21-H···O2 2.02 Å,5.42
4,C1-O2-C3-C4 68°; C5-C6-N7-C8 153°; N7-C8-C9-C10 -108°; C10-C11-C12-O13 22°; C11-C12-O14-H36 -176°; hydrogen bond O21-H···O2 2.22 Å,5.43
5,C1-O2-C3-C4 72°; C5-C6-N7-C8 115°; N7-C8-C9-C10 -80°; C10-C11-C12-O13 -9°; C11-C12-O14-H36 179°; hydrogen bond O21-H···O2 2.02 Å,5.93

## CO[C@H]1CC[C@@H](/N=N/c2cccnc2)N1

conformer,shape,energy above the lowest (kcal/mol)
1,C1-O2-C3-C4 82°; C5-C6-N7-N8 -122°; N7-N8-C9-C10 -2°,0.00
2,C1-O2-C3-C4 77°; C5-C6-N7-N8 -135°; N7-N8-C9-C10 18°,0.06
3,C1-O2-C3-C4 77°; C5-C6-N7-N8 -141°; N7-N8-C9-C10 -159°,0.61
4,C1-O2-C3-C4 77°; C5-C6-N7-N8 -147°; N7-N8-C9-C10 -159°,0.63
5,C1-O2-C3-C4 78°; C5-C6-N7-N8 148°; N7-N8-C9-C10 -164°,1.34